## Geometry and vibrations of N[C@]12CCCC[C@H](C(F)(F)F)[C@@H]1CCO[C@@H]2OC(=O)n1cccn1, C15H20F3N3O3, computed (gas phase, Å, at the energy minimum)

Harmonic vibrations (cm^-1): 24, 35, 37, 72, 84, 92, 118, 146, 155, 168, 177, 202, 212, 230, 261, 280, 294, 312, 314, 332, 343, 352, 383, 398, 418, 441, 485, 519, 525, 550, 558, 577, 601, 605, 652, 656, 704, 728, 764, 777, 781, 799, 819, 852, 870, 883, 888, 909, 917, 926, 927, 935, 958, 964, 990, 1010, 1028, 1039, 1046, 1054, 1078, 1089, 1093, 1111, 1121, 1128, 1147, 1151, 1172, 1186, 1215, 1216, 1228, 1244, 1246, 1267, 1278, 1306, 1310, 1316, 1321, 1337, 1356, 1357, 1366, 1378, 1382, 1393, 1398, 1402, 1407, 1414, 1416, 1422, 1432, 1438, 1473, 1487, 1492, 1497, 1499, 1504, 1511, 1576, 1678, 1819, 2994, 3003, 3013, 3025, 3035, 3039, 3044, 3063, 3071, 3074, 3078, 3096, 3125, 3131, 3134, 3254, 3275, 3295, 3486, 3559
Zero-point energy: 942.8 kJ/mol
Entropy at 298.15 K (vibrations below 60 cm^-1 counted as 60): 616.4 J/(mol K)
Rotational constants (GHz): 0.582, 0.119, 0.107

44
C15H20F3N3O3
N -1.511 0.365 0.135
C -0.118 0.223 -0.292
C 0.761 1.246 0.442
C 0.104 2.604 0.704
C -0.192 3.475 -0.513
C -0.927 2.789 -1.664
C -0.010 1.781 -2.371
C -0.230 1.832 -3.865
F 0.562 0.967 -4.523
F 0.054 3.048 -4.353
F -1.493 1.561 -4.222
C 0.019 0.332 -1.833
C -0.920 -0.695 -2.474
C -0.519 -2.075 -1.977
O -0.503 -2.152 -0.554
C 0.358 -1.208 0.016
O 0.259 -1.411 1.414
C 1.002 -2.402 1.900
O 1.790 -3.080 1.303
N 0.768 -2.566 3.271
C 1.380 -3.514 4.045
C 0.894 -3.350 5.309
C -0.017 -2.267 5.207
N -0.095 -1.792 3.979
H -2.004 -0.495 -0.076
H -1.529 0.435 1.147
H 1.696 1.374 -0.113
H 1.032 0.826 1.412
H 0.763 3.164 1.371
H -0.821 2.445 1.257
H 0.747 3.878 -0.906
H -0.776 4.335 -0.180
H -1.829 2.298 -1.309
H -1.219 3.556 -2.380
H 1.010 2.162 -2.270
H 1.032 -0.025 -2.056
H -1.961 -0.479 -2.234
H -0.829 -0.695 -3.557
H 0.476 -2.329 -2.360
H -1.218 -2.841 -2.300
H 1.390 -1.381 -0.306
H 2.088 -4.196 3.612
H 1.149 -3.922 6.182
H -0.614 -1.820 5.983